# Binding of pairs of molecules, calculated (gas phase, best geometry found, against the relaxed molecules far apart, machine-learned potential, ±0.1 kcal/mol)

pair                                   interaction energy (kcal/mol)  closest contact
[SiH3]CBr with CF                      -3.3                           H···F 2.44 Å
[Br-] with c1cnc[nH]1                  -22.5                          Br···H 2.21 Å
C/C(S)=C/N with CC=O                   -4.8                           H···H 2.57 Å
C[C@@H](O)N=O with Clc1ccccc1          -4.1                           H···Cl 2.83 Å
C=C[C@@H]1C[C@@H]1N with CN(C)C        -4.6                           H···N 2.19 Å
C[C@@H](F)[N+](=O)[O-] with Nc1ccccc1  -6.4                           H···C 2.69 Å